# Conformers (computed, gas phase, atoms numbered as in the SMILES, hydrogens last, ±0.1 kcal/mol)

## FC(F)/C=C\[C@]12CCCCC[C@@H]1CC2

conformer: shape | relative energy (kcal/mol)
1: F1-C2-C4-C5 -127°; C4-C5-C6-C7 -70° | 0.00
2: F1-C2-C4-C5 -175°; C4-C5-C6-C7 -40° | 1.66
3: F1-C2-C4-C5 -121°; C4-C5-C6-C7 -69° | 1.80
4: F1-C2-C4-C5 37°; C4-C5-C6-C7 -83° | 3.90

## C1CC[C@H]2COCN[C@H]2NC1

1: C3 on C4 equatorial; N10 on C9 axial | 0.00
2: C3 on C4 equatorial; N10 on C9 axial | 1.09
3: differs in other angles | 1.90
4: C3 on C4 axial; N10 on C9 equatorial | 2.80
5: differs in other angles | 4.20